**Tautomeric equilibria, calculated (isolated molecules, 298.15 K, ±0.04 eV)**

tautomer A: tautomer B | ΔH (A to B) (eV) | ΔG (A to B) (eV)
COC1CC(C=C(O)c2cnc(F)cc2CCO)C(CC2CC2)C1: COC1CC(CC(=O)c2cnc(F)cc2CCO)C(CC2CC2)C1 | -0.468 | -0.437
COC1CC(O)(N=C(O)c2ncn[nH]2)CC1NCc1ccnnn1: COC1CC(O)(NC(=O)c2nnc[nH]2)CC1NCc1ccnnn1 | -0.578 | -0.573
COC1CC(O)(N=C(O)c2nc[nH]n2)CC1NCc1ccnnn1: COC1CC(O)(NC(=O)c2nnc[nH]2)CC1NCc1ccnnn1 | -0.693 | -0.687
COC1CC(O)(NC(=O)c2nc[nH]n2)CC1NCc1ccnnn1: COC1CC(O)(NC(=O)c2nnc[nH]2)CC1NCc1ccnnn1 | -0.132 | -0.088
COC1CC(O)(NC(=O)c2ncn[nH]2)CC1NCc1ccnnn1: COC1CC(O)(NC(=O)c2nnc[nH]2)CC1NCc1ccnnn1 | 0.006 | 0.047